**Calculated deprotonation enthalpies (isolated molecules, 298.15 K, ±0.5 kcal/mol)**

**O=C(NCC1CC1)OCF**

ion formed: atom | deprotonation enthalpy (kcal/mol)
O=C([N-]CC1CC1)OCF: N | 350.0

**C#CC(O)C(=O)OCCl**

C#C[C-](O)C(=O)OCCl: C | 345.0
C#CC([O-])C(=O)OCCl: O | 352.5
[C-]#CC(O)C(=O)OCCl: C | 363.2

**Nc1cccc2cc(C(F)(F)F)[nH]c12**

Nc1cccc2cc(C(F)(F)F)[n-]c12: N | 335.5
[NH-]c1cccc2cc(C(F)(F)F)[nH]c12: N | 354.2

**C=CCCCCCC(=O)OC**

C=CCCCC[CH-]C(=O)OC: C | 367.4

**CSC1CC(Br)OC1=O**

CS[C-]1CC(Br)OC1=O: C | 345.2

**O=C(O)C1CCCCC1[N+](=O)[O-]**

O=C([O-])C1CCCCC1[N+](=O)[O-]: O | 333.3
O=C(O)C1CCCC[C-]1[N+](=O)[O-]: C | 335.6
O=C(O)[C-]1CCCCC1[N+](=O)[O-]: C | 352.7

**C=Cc1cccc(NC(=O)CC(N)=O)c1**

C=Cc1cccc([N-]C(=O)CC(N)=O)c1: N | 337.4
C=Cc1cccc(NC(=O)[CH-]C(N)=O)c1: C | 339.4
C=Cc1cccc(NC(=O)CC([NH-])=O)c1: N | 341.4

**COc1ccc(NC(=O)NC2CO2)cc1**

COc1ccc([N-]C(=O)NC2CO2)cc1: N | 342.9
COc1ccc(NC(=O)[N-]C2CO2)cc1: N | 344.3

**N#CC1CCCN1**

N#CC1CCC[N-]1: N | 374.8
N#C[C-]1CCCN1: C | 376.6